Enthalpies of homolysis, calculated (gas phase, 298.15 K, from a machine-learned potential, ±0.02 eV):

**c1cc(CCC2CC2)cc(C2CC2)c1**

bond  radicals formed                                    enthalpy of homolysis (eV)
C-C   [CH2]c1cccc(C2CC2)c1 + [CH2]C1CC1                  3.244
C-H   [CH](CC1CC1)c1cccc(C2CC2)c1 + hydrogen atom ([H])  3.872
C-H   [CH](Cc1cccc(C2CC2)c1)C1CC1 + hydrogen atom ([H])  4.220
C-H   c1cc(CCC2CC2)cc([C]2CC2)c1 + hydrogen atom ([H])   4.232
C-C   [CH2]Cc1cccc(C2CC2)c1 + [CH]1CC1                   4.297
C-C   [c]1cccc(C2CC2)c1 + [CH2]CC1CC1                    4.464
C-H   c1cc(CC[C]2CC2)cc(C2CC2)c1 + hydrogen atom ([H])   4.607
C-H   [CH]1CC1c1cccc(CCC2CC2)c1 + hydrogen atom ([H])    4.689
C-H   [CH]1CC1CCc1cccc(C2CC2)c1 + hydrogen atom ([H])    4.712
C-H   [c]1c(CCC2CC2)cccc1C1CC1 + hydrogen atom ([H])     4.848
C-H   [c]1cc(CCC2CC2)cc(C2CC2)c1 + hydrogen atom ([H])   4.868
C-H   [c]1ccc(CCC2CC2)cc1C1CC1 + hydrogen atom ([H])     4.868
C-C   [c]1cccc(CCC2CC2)c1 + [CH]1CC1                     4.872
C-H   [c]1ccc(C2CC2)cc1CCC1CC1 + hydrogen atom ([H])     4.895

**c1ccc(CCC2CC2)cc1**

bond  radicals formed                              enthalpy of homolysis (eV)
C-C   benzyl radical ([CH2]c1ccccc1) + [CH2]C1CC1  3.242
C-H   [CH](CC1CC1)c1ccccc1 + hydrogen atom ([H])   3.843
C-H   [CH](Cc1ccccc1)C1CC1 + hydrogen atom ([H])   4.227
C-C   [CH2]Cc1ccccc1 + [CH]1CC1                    4.296
C-C   phenyl radical ([c]1ccccc1) + [CH2]CC1CC1    4.464
C-H   c1ccc(CC[C]2CC2)cc1 + hydrogen atom ([H])    4.607
C-H   [CH]1CC1CCc1ccccc1 + hydrogen atom ([H])     4.718
C-H   [c]1ccccc1CCC1CC1 + hydrogen atom ([H])      4.872
C-H   [c]1cccc(CCC2CC2)c1 + hydrogen atom ([H])    4.873
C-H   [c]1ccc(CCC2CC2)cc1 + hydrogen atom ([H])    4.892

**c1ccc(Cc2cccc(CCC3CC3)c2)cc1**

bond  radicals formed                                        enthalpy of homolysis (eV)
C-C   [CH2]c1cccc(Cc2ccccc2)c1 + [CH2]C1CC1                  3.305
C-H   [CH](c1ccccc1)c1cccc(CCC2CC2)c1 + hydrogen atom ([H])  3.663
C-H   [CH](CC1CC1)c1cccc(Cc2ccccc2)c1 + hydrogen atom ([H])  3.884
C-C   benzyl radical ([CH2]c1ccccc1) + [c]1cccc(CCC2CC2)c1   3.986
C-C   phenyl radical ([c]1ccccc1) + [CH2]c1cccc(CCC2CC2)c1   3.986
C-H   [CH](Cc1cccc(Cc2ccccc2)c1)C1CC1 + hydrogen atom ([H])  4.281
C-C   [CH2]Cc1cccc(Cc2ccccc2)c1 + [CH]1CC1                   4.362
C-C   [c]1cccc(Cc2ccccc2)c1 + [CH2]CC1CC1                    4.531
C-H   c1ccc(Cc2cccc(CC[C]3CC3)c2)cc1 + hydrogen atom ([H])   4.601
C-H   [CH]1CC1CCc1cccc(Cc2ccccc2)c1 + hydrogen atom ([H])    4.724
C-H   [c]1cc(CCC2CC2)cc(Cc2ccccc2)c1 + hydrogen atom ([H])   4.870
C-H   [c]1cccc(Cc2cccc(CCC3CC3)c2)c1 + hydrogen atom ([H])   4.878
C-H   [c]1c(CCC2CC2)cccc1Cc1ccccc1 + hydrogen atom ([H])     4.881
C-H   [c]1ccc(Cc2ccccc2)cc1CCC1CC1 + hydrogen atom ([H])     4.889
C-H   [c]1ccc(CCC2CC2)cc1Cc1ccccc1 + hydrogen atom ([H])     4.891
C-H   [c]1ccccc1Cc1cccc(CCC2CC2)c1 + hydrogen atom ([H])     4.895
C-H   [c]1ccc(Cc2cccc(CCC3CC3)c2)cc1 + hydrogen atom ([H])   4.898

**C#CCCc1cccc(Br)c1**

bond  radicals formed                             enthalpy of homolysis (eV)
C-C   C#C[CH2] + [CH2]c1cccc(Br)c1                2.891
C-Br  C#CCCc1c[c]ccc1 + bromine atom ([Br])       3.561
C-H   C#C[CH]Cc1cccc(Br)c1 + hydrogen atom ([H])  3.876
C-H   C#CC[CH]c1cccc(Br)c1 + hydrogen atom ([H])  3.902
C-C   C#CC[CH2] + Brc1c[c]ccc1                    4.502
C-H   C#CCCc1c[c]cc(Br)c1 + hydrogen atom ([H])   4.888
C-H   C#CCCc1[c]ccc(Br)c1 + hydrogen atom ([H])   4.905
C-H   C#CCCc1[c]c(Br)ccc1 + hydrogen atom ([H])   4.935
C-H   C#CCCc1cc[c]c(Br)c1 + hydrogen atom ([H])   4.956
C-C   [C]#C + [CH2]Cc1cccc(Br)c1                  5.439
C-H   [C]#CCCc1cccc(Br)c1 + hydrogen atom ([H])   5.781